**Reaction enthalpies from bond strengths, computed (gas phase, 298.15 K, bond dissociation enthalpies in kJ/mol, machine-learned potential, ±2 kJ/mol)**

Brc1ccc(-c2ccccc2)nn1 + chloromethane, CCl -> bromomethane, CBr + Clc1ccc(-c2ccccc2)nn1: ΔH -8 kJ/mol
  broken: Br-C in Brc1ccc(-c2ccccc2)nn1 326, C-Cl in chloromethane, CCl 350
  formed: Br-C in bromomethane, CBr 294, C-Cl in Clc1ccc(-c2ccccc2)nn1 390

O=C(O)CC=S + chlorine, ClCl -> O=C(O)C(Cl)C=S + hydrogen chloride, Cl: ΔH -97 kJ/mol
  broken: C-H in O=C(O)CC=S 332, Cl-Cl in chlorine, ClCl 242
  formed: C-Cl in O=C(O)C(Cl)C=S 240, H-Cl in hydrogen chloride, Cl 431

COc1cscc1CN + water, O -> NCO + COc1ccsc1: ΔH 41 kJ/mol
  broken: C-C in COc1cscc1CN 420, O-H in water, O 496
  formed: C-O in NCO 387, C-H in COc1ccsc1 488

CS(=O)(=O)c1cocc1Cl + hydrogen bromide, Br -> CS(=O)(=O)c1cocc1Br + hydrogen chloride, Cl: ΔH -6 kJ/mol
  broken: C-Cl in CS(=O)(=O)c1cocc1Cl 422, Br-H in hydrogen bromide, Br 365
  formed: C-Br in CS(=O)(=O)c1cocc1Br 362, Cl-H in hydrogen chloride, Cl 431